Tautomeric equilibria, calculated (isolated molecules, 298.15 K, ±1.7 kJ/mol)

| tautomer A | tautomer B | ΔH (A to B) (kJ/mol) | ΔG (A to B) (kJ/mol) |
| --- | --- | --- | --- |
| C=C(O)C1CC1C=CO | CC(=O)C1CC1C=CO | -65 | -67 |
| CC(O)=C1CC1C=CO | CC(=O)C1CC1C=CO | -90 | -91 |
| CC(O)=C1CC1CC=O | CC(=O)C1CC1C=CO | -49 | -51 |
| C=C(O)C1CC1CC=O | CC(=O)C1CC1C=CO | -19 | -23 |